## Proton affinities of CC(C)(CF)C(=O)O (calculated, gas phase, 298.15 K, from a machine-learned potential, ±0.02 eV)

ion formed           atom  proton affinity (eV)
CC(C)(CF)C(O)=[OH+]  O     8.532